Conformers, calculated (gas phase, atoms numbered as in the SMILES, hydrogens last, ±0.1 kcal/mol)

**C#CO/N=C/c1cc(C(C)(C)C)cc2cc(C=O)ccc12**

conformer	shape	relative energy (kcal/mol)
1	C2-O3-N4-C5 -178°; N4-C5-C6-C7 -176°; C7-C8-C9-C10 60°; C15-C16-C17-O18 -180°	0.00
2	C2-O3-N4-C5 180°; N4-C5-C6-C7 179°; C7-C8-C9-C10 -180°; C15-C16-C17-O18 0°	0.35
3	C2-O3-N4-C5 178°; N4-C5-C6-C7 5°; C7-C8-C9-C10 -180°; C15-C16-C17-O18 -180°	0.53
4	C2-O3-N4-C5 178°; N4-C5-C6-C7 176°; C7-C8-C9-C10 0°; C15-C16-C17-O18 180°	0.83
5	C2-O3-N4-C5 176°; N4-C5-C6-C7 -27°; C7-C8-C9-C10 -59°; C15-C16-C17-O18 -1°	1.16

**CC(=O)Oc1cccc(NCCN)c1**

conformer	shape	relative energy (kcal/mol)
1	C1-C2-O4-C5 179°; C2-O4-C5-C6 106°; C8-C9-N10-C11 -163°; C9-N10-C11-C12 172°; N10-C11-C12-N13 -57°	0.00
2	C1-C2-O4-C5 178°; C2-O4-C5-C6 -88°; C8-C9-N10-C11 163°; C9-N10-C11-C12 -172°; N10-C11-C12-N13 57°	0.11
3	C1-C2-O4-C5 180°; C2-O4-C5-C6 -80°; C8-C9-N10-C11 162°; C9-N10-C11-C12 -172°; N10-C11-C12-N13 57°	0.15
4	C1-C2-O4-C5 180°; C2-O4-C5-C6 -96°; C8-C9-N10-C11 20°; C9-N10-C11-C12 172°; N10-C11-C12-N13 -57°	0.25
5	C1-C2-O4-C5 179°; C2-O4-C5-C6 -60°; C8-C9-N10-C11 -163°; C9-N10-C11-C12 172°; N10-C11-C12-N13 -57°	0.33